# Calculated reaction enthalpies from bond strengths (gas phase, 298.15 K, bond dissociation enthalpies in kcal/mol, from a machine-learned potential, ±0.5 kcal/mol)

O=C(CCO)CB(O)O + methane (C) → CCC(=O)CB(O)O + methanol (CO): ΔH 4.9 kcal/mol
  broken: C-C in O=C(CCO)CB(O)O 80.9, C-H in methane (C) 104.7
  formed: C-C in CCC(=O)CB(O)O 84.7, C-H in methanol (CO) 96.0

CC#CC=CC(=O)O + hydrogen peroxide (OO) → water (O) + CC#CC(O)=CC(=O)O: ΔH -74.8 kcal/mol
  broken: H-C in CC#CC=CC(=O)O 101.8, O-O in hydrogen peroxide (OO) 50.1
  formed: H-O in water (O) 118.6, C-O in CC#CC(O)=CC(=O)O 108.1